Isomers of C6H11NO3 (computed, isolated molecules, 298.15 K, ±0.009 eV)

isomer: ΔH relative to the lowest isomer listed (eV)
- CC(=O)O[C@H]1O[C@@H]1N(C)C: 0.000
- CC(=O)O[C@H]1O[C@H]1N(C)C: 0.119